Computed bond dissociation enthalpies (isolated molecules, 298.15 K, machine-learned potential, ±1.8 kJ/mol)

O=Cc1ccon1:

bond,radicals formed,bond dissociation enthalpy (kJ/mol)
C-H,O=Cc1[c]con1 + [H] (hydrogen atom),514.9
C-H,O=Cc1c[c]on1 + [H] (hydrogen atom),500.3
C-C,[CH]=O (formyl radical) + [c]1ccon1,423.0
C-H,O=[C]c1ccon1 + [H] (hydrogen atom),389.1

CO (methanol):

bond,radicals formed,bond dissociation enthalpy (kJ/mol)
O-H,C[O] (methoxy radical) + [H] (hydrogen atom),438.1
C-H,[CH2]O + [H] (hydrogen atom),401.6
C-O,[CH3] (methyl radical) + [OH] (hydroxyl radical),384.1

NCC=CC=C=O:

bond,radicals formed,bond dissociation enthalpy (kJ/mol)
C-H,NC[C]=CC=C=O + [H] (hydrogen atom),458.1
C-C,[CH]=CCN + [CH]=C=O,448.8
C-H,NCC=[C]C=C=O + [H] (hydrogen atom),443.5
N-H,[NH]CC=CC=C=O + [H] (hydrogen atom),419.0
C-H,NCC=C[C]=C=O + [H] (hydrogen atom),399.2
C-C,[CH2]N + [CH]=CC=C=O,395.9
C-H,N[CH]C=CC=C=O + [H] (hydrogen atom),314.5
C-N,[NH2] (amino radical) + [CH2]C=CC=C=O,280.9